Relaxed molecules: computed positions (Å); atoms in the order of the SMILES, hydrogens last

atom x y z
O1 0.351 3.096 1.103
N2 1.030 2.438 0.355
C3 0.295 1.297 -0.297
C4 -1.212 1.348 -0.102
C5 -1.875 0.266 -0.902
C6 -3.089 0.522 -1.671
O7 -1.818 0.442 -2.323
C8 0.937 0.036 0.221
C9 0.937 -0.236 1.590
C10 1.507 -1.402 2.084
C11 2.075 -2.289 1.188
F12 2.625 -3.419 1.657
C13 2.097 -2.051 -0.174
C14 1.525 -0.877 -0.651
H15 0.538 1.402 -1.356
H16 -1.586 2.321 -0.423
H17 -1.459 1.232 0.954
H18 -1.679 -0.753 -0.588
H19 -3.767 -0.291 -1.894
H20 -3.525 1.513 -1.645
H21 0.493 0.470 2.280
H22 1.520 -1.625 3.140
H23 2.551 -2.772 -0.837
H24 1.529 -0.674 -1.713

Bonds of each atom but hydrogen, with their lengths:
O1: N2 1.206
N2: O1 1.206, C3 1.506
C3: N2 1.506, C4 1.520, C8 1.507, H15 1.092
C4: C3 1.520, C5 1.500, H16 1.091, H17 1.091
C5: C4 1.500, C6 1.460, O7 1.433, H18 1.084
C6: C5 1.460, O7 1.431, H19 1.082, H20 1.083
O7: C5 1.433, C6 1.431
C8: C3 1.507, C9 1.396, C14 1.393
C9: C8 1.396, C10 1.389, H21 1.082
C10: C9 1.389, C11 1.383, H22 1.079
C11: C10 1.383, F12 1.341, C13 1.383
F12: C11 1.341
C13: C11 1.383, C14 1.390, H23 1.080
C14: C8 1.393, C13 1.390, H24 1.081

Double bond: O1=N2
Aromatic bonds: C8:C9, C8:C14, C9:C10, C10:C11, C11:C13, C13:C14

SMILES: O=N[C@H](C[C@H]1CO1)c1ccc(F)cc1

atom x y z
C1 -4.933 0.252 0.866
O2 -4.075 1.229 0.311
C3 -2.866 0.800 -0.138
C4 -2.032 1.785 -0.674
C5 -0.781 1.447 -1.153
C6 -0.321 0.125 -1.118
C7 1.058 -0.211 -1.612
C8 2.146 0.275 -0.644
N9 3.443 -0.100 -1.267
O10 4.009 0.829 -1.793
C11 2.073 -0.327 0.761
C12 3.150 0.290 1.648
C13 2.173 -1.849 0.776
C14 -1.165 -0.841 -0.590
C15 -2.432 -0.521 -0.100
H16 -5.831 0.779 1.169
H17 -4.479 -0.225 1.735
H18 -5.191 -0.511 0.129
H19 -2.389 2.805 -0.706
H20 -0.149 2.221 -1.571
H21 1.235 0.267 -2.578
H22 1.157 -1.286 -1.764
H23 2.116 1.367 -0.586
H24 1.096 -0.040 1.156
H25 3.054 -0.070 2.673
H26 3.078 1.377 1.663
H27 4.147 0.023 1.293
H28 1.369 -2.319 0.212
H29 2.111 -2.212 1.801
H30 3.121 -2.183 0.354
H31 -0.840 -1.873 -0.556
H32 -3.057 -1.303 0.302

Bonds of each atom but hydrogen, with their lengths:
C1: O2 1.414, H16 1.084, H17 1.090, H18 1.092
O2: C1 1.414, C3 1.359
C3: O2 1.359, C4 1.398, C15 1.391
C4: C3 1.398, C5 1.382, H19 1.081
C5: C4 1.382, C6 1.400, H20 1.083
C6: C5 1.400, C7 1.503, C14 1.387
C7: C6 1.503, C8 1.535, H21 1.092, H22 1.090
C8: C7 1.535, N9 1.487, C11 1.530, H23 1.094
N9: C8 1.487, O10 1.208
O10: N9 1.208
C11: C8 1.530, C12 1.526, C13 1.525, H24 1.092
C12: C11 1.526, H25 1.091, H26 1.089, H27 1.091
C13: C11 1.525, H28 1.089, H29 1.089, H30 1.090
C14: C6 1.387, C15 1.396, H31 1.082
C15: C3 1.391, C14 1.396, H32 1.079

Double bond: N9=O10
Aromatic bonds: C3:C4, C3:C15, C4:C5, C5:C6, C6:C14, C14:C15

SMILES: COc1ccc(C[C@H](N=O)C(C)C)cc1

atom x y z
C1 0.255 0.484 -1.940
S2 1.177 1.470 -0.757
O3 2.593 1.042 -0.885
C4 0.606 0.655 0.791
C5 -0.915 0.683 1.005
C6 -1.383 -0.740 0.682
C7 -0.116 -1.581 0.634
O8 -0.045 -2.775 0.465
N9 0.946 -0.731 0.808
H10 -0.812 0.674 -1.843
H11 0.494 -0.568 -1.800
H12 0.598 0.813 -2.918
H13 1.155 1.213 1.550
H14 -1.120 0.933 2.043
H15 -1.392 1.444 0.389
H16 -2.061 -1.150 1.426
H17 -1.872 -0.822 -0.287
H18 1.890 -1.040 0.636

Bonds of each atom but hydrogen, with their lengths:
C1: S2 1.795, H10 1.088, H11 1.088, H12 1.087
S2: C1 1.795, O3 1.485, C4 1.840
O3: S2 1.485
C4: S2 1.840, C5 1.536, N9 1.427, H13 1.090
C5: C4 1.536, C6 1.532, H14 1.087, H15 1.089
C6: C5 1.532, C7 1.521, H16 1.087, H17 1.088
C7: C6 1.521, O8 1.208, N9 1.371
O8: C7 1.208
N9: C4 1.427, C7 1.371, H18 1.008

Double bonds: S2=O3, C7=O8

SMILES: C[S@](=O)[C@H]1CCC(=O)N1